Conformers (computed, isolated molecules, atoms numbered as in the SMILES, hydrogens last, from a machine-learned potential, ±0.4 kJ/mol)

C=C/C=C(/C(=O)C(=O)OC)c1ccc(C#N)cc1

conformer,shape,relative energy (kJ/mol)
1,C1-C2-C3-C4 -178°; C3-C4-C5-O6 179°; C4-C5-C7-O8 65°; C5-C7-O9-C10 -175°; C3-C4-C11-C12 -126°,0.00
2,C1-C2-C3-C4 176°; C3-C4-C5-O6 -178°; C4-C5-C7-O8 60°; C5-C7-O9-C10 -176°; C3-C4-C11-C12 125°,0.04
3,C1-C2-C3-C4 -178°; C3-C4-C5-O6 4°; C4-C5-C7-O8 -105°; C5-C7-O9-C10 -179°; C3-C4-C11-C12 58°,2.64

C=C/C=C(\C(=O)C(=O)OC)c1ccc(C#N)cc1

conformer,shape,relative energy (kJ/mol)
1,C1-C2-C3-C4 -180°; C3-C4-C5-O6 31°; C4-C5-C7-O8 46°; C5-C7-O9-C10 -177°; C3-C4-C11-C12 41°,0.00
2,C1-C2-C3-C4 -179°; C3-C4-C5-O6 29°; C4-C5-C7-O8 -126°; C5-C7-O9-C10 180°; C3-C4-C11-C12 -139°,1.59
3,C1-C2-C3-C4 179°; C3-C4-C5-O6 135°; C4-C5-C7-O8 136°; C5-C7-O9-C10 -177°; C3-C4-C11-C12 42°,9.78
4,C1-C2-C3-C4 43°; C3-C4-C5-O6 -134°; C4-C5-C7-O8 31°; C5-C7-O9-C10 -178°; C3-C4-C11-C12 136°,12.59

C=C/C=C(\C(=O)C(=O)OC)c1ccc(Cl)cc1

conformer,shape,relative energy (kJ/mol)
1,C1-C2-C3-C4 -180°; C3-C4-C5-O6 31°; C4-C5-C7-O8 51°; C5-C7-O9-C10 -178°; C3-C4-C11-C12 -138°,0.00
2,C1-C2-C3-C4 178°; C3-C4-C5-O6 150°; C4-C5-C7-O8 -56°; C5-C7-O9-C10 175°; C3-C4-C11-C12 142°,7.48
3,C1-C2-C3-C4 179°; C3-C4-C5-O6 132°; C4-C5-C7-O8 137°; C5-C7-O9-C10 -178°; C3-C4-C11-C12 40°,10.25
4,C1-C2-C3-C4 -43°; C3-C4-C5-O6 146°; C4-C5-C7-O8 -42°; C5-C7-O9-C10 177°; C3-C4-C11-C12 143°,12.10

C=C/C=C(/C(=O)C(C)(C)C)C(F)F

conformer,shape,relative energy (kJ/mol)
1,C1-C2-C3-C4 180°; C3-C4-C5-O6 160°; C4-C5-C7-C8 -166°; C3-C4-C11-F12 -60°,0.00
2,C1-C2-C3-C4 180°; C3-C4-C5-O6 49°; C4-C5-C7-C8 165°; C3-C4-C11-F12 103°,8.56
3,C1-C2-C3-C4 179°; C3-C4-C5-O6 110°; C4-C5-C7-C8 63°; C3-C4-C11-F12 156°,12.68
4,C1-C2-C3-C4 180°; C3-C4-C5-O6 -105°; C4-C5-C7-C8 -116°; C3-C4-C11-F12 102°,15.03

C=C/C=C(\C(=O)C(C)(C)C)C(F)F

conformer,shape,relative energy (kJ/mol)
1,C1-C2-C3-C4 179°; C3-C4-C5-O6 104°; C4-C5-C7-C8 7°; C3-C4-C11-F12 6°,0.00
2,C1-C2-C3-C4 -178°; C3-C4-C5-O6 -54°; C4-C5-C7-C8 -39°; C3-C4-C11-F12 126°,4.68
3,C1-C2-C3-C4 178°; C3-C4-C5-O6 54°; C4-C5-C7-C8 -128°; C3-C4-C11-F12 -150°,5.94
4,C1-C2-C3-C4 -41°; C3-C4-C5-O6 108°; C4-C5-C7-C8 9°; C3-C4-C11-F12 122°,8.39

C=C/C=C(/C(=O)C(C)(C)C)N(C)C

conformer,shape,relative energy (kJ/mol)
1,C1-C2-C3-C4 174°; C3-C4-C5-O6 140°; C4-C5-C7-C8 91°; C3-C4-N11-C12 148°,0.00
2,C1-C2-C3-C4 179°; C3-C4-C5-O6 -59°; C4-C5-C7-C8 -36°; C3-C4-N11-C12 124°,1.67
3,C1-C2-C3-C4 -45°; C3-C4-C5-O6 -57°; C4-C5-C7-C8 84°; C3-C4-N11-C12 123°,13.37